## Enthalpies of isomers (computed, isolated molecules, 298.15 K, ±0.3 kcal/mol)

### C4H9NOS3

isomer	relative enthalpy (kcal/mol)
CSCSSCC(N)=O	0.0
CC(=O)NCSSCS	1.0

### C7H8F4O2

isomer	relative enthalpy (kcal/mol)
C=C[C@H](OC/C=C/F)OC(F)(F)F	0.0
C=C[C@H](OC/C=C\F)OC(F)(F)F	0.2